Bond strengths (computed, isolated molecules, 298.15 K, machine-learned potential, ±0.6 kcal/mol)

**COS(=O)(=O)c1cccc(C(F)(F)F)c1**

| bond | radicals formed | bond dissociation enthalpy (kcal/mol) |
| --- | --- | --- |
| C-O | [CH3] + [O]S(=O)(=O)c1cccc(C(F)(F)F)c1 | 87.5 |
| O-S | C[O] + O=[S](=O)c1cccc(C(F)(F)F)c1 | 80.8 |
| C-S | CO[S](=O)=O + FC(F)(F)c1c[c]ccc1 | 87.8 |
| C-C | COS(=O)(=O)c1c[c]ccc1 + F[C](F)F | 109.5 |
| C-F | COS(=O)(=O)c1cccc([C](F)F)c1 + [F] | 118.5 |
| C-H | [CH2]OS(=O)(=O)c1cccc(C(F)(F)F)c1 + [H] | 100.7 |
| C-H | COS(=O)(=O)c1[c]ccc(C(F)(F)F)c1 + [H] | 115.4 |
| C-H | COS(=O)(=O)c1c[c]cc(C(F)(F)F)c1 + [H] | 114.0 |
| C-H | COS(=O)(=O)c1cc[c]c(C(F)(F)F)c1 + [H] | 114.7 |
| C-H | COS(=O)(=O)c1[c]c(C(F)(F)F)ccc1 + [H] | 116.0 |

**CS(=O)(=O)CNC(=O)OCC(=O)O**

| bond | radicals formed | bond dissociation enthalpy (kcal/mol) |
| --- | --- | --- |
| C-S | [CH3] + O=C(O)COC(=O)NC[S](=O)=O | 73.9 |
| C-S | C[S](=O)=O + [CH2]NC(=O)OCC(=O)O | 67.9 |
| C-N | [CH2]S(C)(=O)=O + [NH]C(=O)OCC(=O)O | 101.4 |
| C-N | CS(=O)(=O)C[NH] + O=[C]OCC(=O)O | 106.3 |
| C-O | CS(=O)(=O)CN[C]=O + [O]CC(=O)O | 103.6 |
| C-O | CS(=O)(=O)CNC([O])=O + [CH2]C(=O)O | 86.5 |
| C-C | [CH2]OC(=O)NCS(C)(=O)=O + O=[C]O | 91.8 |
| C-O | CS(=O)(=O)CNC(=O)OC[C]=O + [OH] | 110.1 |
| C-H | [CH2]S(=O)(=O)CNC(=O)OCC(=O)O + [H] | 105.0 |
| C-H | CS(=O)(=O)[CH]NC(=O)OCC(=O)O + [H] | 95.8 |
| N-H | CS(=O)(=O)C[N]C(=O)OCC(=O)O + [H] | 112.9 |
| C-H | CS(=O)(=O)CNC(=O)O[CH]C(=O)O + [H] | 95.0 |
| O-H | CS(=O)(=O)CNC(=O)OCC([O])=O + [H] | 112.4 |

**NC(=O)C1CCCC1C1CC1**

| bond | radicals formed | bond dissociation enthalpy (kcal/mol) |
| --- | --- | --- |
| C-N | [NH2] + O=[C]C1CCCC1C1CC1 | 98.9 |
| C-C | N[C]=O + [CH]1CCCC1C1CC1 | 85.3 |
| C-C | NC(=O)C1[CH]CCC1 + [CH]1CC1 | 96.6 |
| N-H | [NH]C(=O)C1CCCC1C1CC1 + [H] | 112.1 |
| C-H | NC(=O)[C]1CCCC1C1CC1 + [H] | 90.8 |
| C-H | NC(=O)C1[CH]CCC1C1CC1 + [H] | 97.0 |
| C-H | NC(=O)C1C[CH]CC1C1CC1 + [H] | 96.3 |
| C-H | NC(=O)C1CC[CH]C1C1CC1 + [H] | 97.8 |
| C-H | NC(=O)C1CCC[C]1C1CC1 + [H] | 93.5 |
| C-H | NC(=O)C1CCCC1[C]1CC1 + [H] | 106.4 |
| C-H | NC(=O)C1CCCC1C1[CH]C1 + [H] | 108.4 |